Reaction energies (computed, isolated molecules, 298.15 K, ±0.03 eV)

reaction: type; ΔH (eV)
O=C(O)c1cnc(S)cn1 + methanol, CO → COC(=O)c1cnc(S)cn1 + water, O: esterification with methanol; -0.138
O=C(O)c1cnc(S)cn1 + chlorine, ClCl → O=C(O)c1cnc(S)c(Cl)n1 + hydrogen chloride, Cl: chlorination of the aromatic ring; -1.270
O=C(O)c1cnccn1 + methylamine, CN → CNC(=O)c1cnccn1 + water, O: condensation of the acid with methylamine; -0.453
O=C(O)c1cnccn1 + methanol, CO → COC(=O)c1cnccn1 + water, O: esterification with methanol; -0.127
O=Cc1cnc(C(F)(F)F)cn1 + chlorine, ClCl → O=Cc1cnc(C(F)(F)F)c(Cl)n1 + hydrogen chloride, Cl: chlorination of the aromatic ring; -1.152
O=Cc1cnc(C(F)(F)F)cn1 + hydrogen, [H][H] → OCc1cnc(C(F)(F)F)cn1: hydrogenation of the C=O bond; -0.856
O=Cc1cnc(C2CC2)cn1 + methylamine, CN → CN=Cc1cnc(C2CC2)cn1 + water, O: imine formation with methylamine; -0.282
O=Cc1cnc(C2CC2)cn1 + water, O → OC(O)c1cnc(C2CC2)cn1: hydration of the carbonyl group; -0.250
O=Cc1cnc(C=O)cn1 + chlorine, ClCl → O=Cc1cnc(C=O)c(Cl)n1 + hydrogen chloride, Cl: chlorination of the aromatic ring; -1.102
O=Cc1cnc(C=O)cn1 + methanol, CO → COC(O)c1cnc(C=O)cn1: addition of methanol to the carbonyl group; -0.530
O=Cc1cnc(CO)cn1 + water, O → OCc1cnc(C(O)O)cn1: hydration of the carbonyl group; -0.270
O=Cc1cnc(Cc2ccccc2)cn1 + nitric acid, O[N+](=O)[O-] → O=Cc1cnc(Cc2ccc([N+](=O)[O-])cc2)cn1 + water, O: nitration of the aromatic ring with nitric acid; -1.312
O=Cc1cnc(Cc2ccccc2)cn1 + water, O → OC(O)c1cnc(Cc2ccccc2)cn1: hydration of the carbonyl group; -0.260
O=Cc1cnc(Cl)cn1 + hydrogen, [H][H] → OCc1cnc(Cl)cn1: hydrogenation of the C=O bond; -0.774
O=Cc1cnc(Cl)cn1 + chlorine, ClCl → O=Cc1cnc(Cl)c(Cl)n1 + hydrogen chloride, Cl: chlorination of the aromatic ring; -1.193